Torsional profiles (calculated, isolated molecules, the rest relaxed at each angle, atoms numbered as in the SMILES, hydrogens last, ±0.004 eV)

**C=C[C@@H]1CCC=C[C@@H]1[N+](=O)[O-]**

C1-C2-C3-C4 angle (degrees): energy (eV)
- 0: 0.007
- 60: 0.103
- 120: 0.088
- 180: 0.069
- 240: 0.000
- 300: 0.091

**C=NCC#N**

C1-N2-C3-C4 angle (degrees): energy (eV)
- 0: 0.000
- 60: 0.137
- 120: 0.091
- 180: 0.168
- 240: 0.091
- 300: 0.137